Computed binding of pairs of molecules (isolated molecules, best geometry found, against the relaxed molecules far apart, ±0.1 kcal/mol)

| pair | binding energy (kcal/mol) |
| --- | --- |
| hydrosulfide, [SH-] with fluoromethane, CF | 8.9 |
| CC(=O)/C=C/P with benzene, c1ccccc1 | 4.2 |